Bond dissociation enthalpy by substituent, calculated (gas phase, 298.15 K, machine-learned potential, ±0.6 kcal/mol)

substituent: molecule | product | bond dissociation enthalpy (kcal/mol)
- trimethylsilyl: C[Si](C)(C)c1cccc(CCl)c1 | C[Si](C)(C)c1cc[c]c(CCl)c1 + [H] | 112.9
- dihydroxyboryl: OB(O)c1cccc(CCl)c1 | OB(O)c1cc[c]c(CCl)c1 + [H] | 112.9
- carbamoyl: NC(=O)c1cccc(CCl)c1 | NC(=O)c1cc[c]c(CCl)c1 + [H] | 113.3
- benzyl: ClCc1cccc(Cc2ccccc2)c1 | ClCc1[c]ccc(Cc2ccccc2)c1 + [H] | 113.3
- cyclobutyl: ClCc1cccc(C2CCC2)c1 | ClCc1[c]ccc(C2CCC2)c1 + [H] | 113.4
- 4-aminophenyl: Nc1ccc(-c2cccc(CCl)c2)cc1 | Nc1ccc(-c2cc[c]c(CCl)c2)cc1 + [H] | 113.4
- methyl: Cc1cccc(CCl)c1 | Cc1cc[c]c(CCl)c1 + [H] | 113.4
- 2-hydroxyethyl: OCCc1cccc(CCl)c1 | OCCc1cc[c]c(CCl)c1 + [H] | 113.4
- chloromethyl: ClCc1cccc(CCl)c1 | ClCc1[c]ccc(CCl)c1 + [H] | 113.4
- 4-fluorophenyl: Fc1ccc(-c2cccc(CCl)c2)cc1 | Fc1ccc(-c2cc[c]c(CCl)c2)cc1 + [H] | 113.4
- 4-pyridyl: ClCc1cccc(-c2ccncc2)c1 | ClCc1[c]ccc(-c2ccncc2)c1 + [H] | 113.5
- 4-chlorophenyl: ClCc1cccc(-c2ccc(Cl)cc2)c1 | ClCc1[c]ccc(-c2ccc(Cl)cc2)c1 + [H] | 113.5
- difluoromethyl: FC(F)c1cccc(CCl)c1 | FC(F)c1cc[c]c(CCl)c1 + [H] | 113.5
- 2-thienyl: ClCc1cccc(-c2cccs2)c1 | ClCc1[c]ccc(-c2cccs2)c1 + [H] | 113.5
- acetoxy: CC(=O)Oc1cccc(CCl)c1 | CC(=O)Oc1cc[c]c(CCl)c1 + [H] | 113.8
- bromo: ClCc1cccc(Br)c1 | ClCc1[c]ccc(Br)c1 + [H] | 113.8
- acetamido: CC(=O)Nc1cccc(CCl)c1 | CC(=O)Nc1cc[c]c(CCl)c1 + [H] | 113.9
- methoxy: COc1cccc(CCl)c1 | COc1cc[c]c(CCl)c1 + [H] | 114.0
- hydroxy: Oc1cccc(CCl)c1 | Oc1cc[c]c(CCl)c1 + [H] | 114.2
- trifluoromethoxy: FC(F)(F)Oc1cccc(CCl)c1 | FC(F)(F)Oc1cc[c]c(CCl)c1 + [H] | 114.2

- benzyl: O=C(NCCc1ccccc1)c1cccc(Br)c1 | O=C(NCCc1ccccc1)c1cc[c]c(Br)c1 + [H] | 114.2
- phenyl: O=C(NCc1ccccc1)c1cccc(Br)c1 | O=C(NCc1ccccc1)c1cc[c]c(Br)c1 + [H] | 114.2
- ethyl: CCCNC(=O)c1cccc(Br)c1 | CCCNC(=O)c1cc[c]c(Br)c1 + [H] | 114.2
- methyl: CCNC(=O)c1cccc(Br)c1 | CCNC(=O)c1cc[c]c(Br)c1 + [H] | 114.2
- tert-butyl: CC(C)(C)CNC(=O)c1cccc(Br)c1 | CC(C)(C)CNC(=O)c1cc[c]c(Br)c1 + [H] | 114.2
- dimethylamino: CN(C)CNC(=O)c1cccc(Br)c1 | CN(C)CNC(=O)c1cc[c]c(Br)c1 + [H] | 114.2
- H: CNC(=O)c1cccc(Br)c1 | CNC(=O)c1cc[c]c(Br)c1 + [H] | 114.2
- formyl: O=CCNC(=O)c1cccc(Br)c1 | O=CCNC(=O)c1cc[c]c(Br)c1 + [H] | 114.2
- amino: NCNC(=O)c1cccc(Br)c1 | NCNC(=O)c1cc[c]c(Br)c1 + [H] | 114.2
- carboxy: O=C(O)CNC(=O)c1cccc(Br)c1 | O=C(O)CNC(=O)c1cc[c]c(Br)c1 + [H] | 114.2
- acetamido: CC(=O)NCNC(=O)c1cccc(Br)c1 | CC(=O)NCNC(=O)c1cc[c]c(Br)c1 + [H] | 114.3
- hydroxy: O=C(NCO)c1cccc(Br)c1 | O=C(NCO)c1cc[c]c(Br)c1 + [H] | 114.3
- methoxy: COCNC(=O)c1cccc(Br)c1 | COCNC(=O)c1cc[c]c(Br)c1 + [H] | 114.3
- fluoro: O=C(NCF)c1cccc(Br)c1 | O=C(NCF)c1cc[c]c(Br)c1 + [H] | 114.3
- trifluoromethyl: O=C(NCC(F)(F)F)c1cccc(Br)c1 | O=C(NCC(F)(F)F)c1cc[c]c(Br)c1 + [H] | 114.3
- carbamoyl: NC(=O)CNC(=O)c1cccc(Br)c1 | NC(=O)CNC(=O)c1cc[c]c(Br)c1 + [H] | 114.3
- chloro: O=C(NCCl)c1cccc(Br)c1 | O=C(NCCl)c1cc[c]c(Br)c1 + [H] | 114.3
- bromo: O=C(NCBr)c1cccc(Br)c1 | O=C(NCBr)c1cc[c]c(Br)c1 + [H] | 114.3
- cyano: N#CCNC(=O)c1cccc(Br)c1 | N#CCNC(=O)c1cc[c]c(Br)c1 + [H] | 114.3
- nitro: O=C(NC[N+](=O)[O-])c1cccc(Br)c1 | O=C(NC[N+](=O)[O-])c1cc[c]c(Br)c1 + [H] | 114.4

- carbamoyl: NC(=O)c1cccc(C(=O)CC(F)(F)F)c1 | NC(=O)c1[c]ccc(C(=O)CC(F)(F)F)c1 + [H] | 111.1
- tert-butyl: CC(C)(C)c1cccc(C(=O)CC(F)(F)F)c1 | CC(C)(C)c1[c]ccc(C(=O)CC(F)(F)F)c1 + [H] | 111.6
- acetyl: CC(=O)c1cccc(C(=O)CC(F)(F)F)c1 | CC(=O)c1[c]ccc(C(=O)CC(F)(F)F)c1 + [H] | 112.2
- isopropyl: CC(C)c1cccc(C(=O)CC(F)(F)F)c1 | CC(C)c1[c]ccc(C(=O)CC(F)(F)F)c1 + [H] | 112.3
- aminomethyl: NCc1cccc(C(=O)CC(F)(F)F)c1 | NCc1[c]ccc(C(=O)CC(F)(F)F)c1 + [H] | 112.8
- cyclopropyl: O=C(CC(F)(F)F)c1cccc(C2CC2)c1 | O=C(CC(F)(F)F)c1cc[c]c(C2CC2)c1 + [H] | 112.8
- methyl: Cc1cccc(C(=O)CC(F)(F)F)c1 | Cc1[c]ccc(C(=O)CC(F)(F)F)c1 + [H] | 112.8
- ethyl: CCc1cccc(C(=O)CC(F)(F)F)c1 | CCc1[c]ccc(C(=O)CC(F)(F)F)c1 + [H] | 112.8
- hydroxymethyl: O=C(CC(F)(F)F)c1cccc(CO)c1 | O=C(CC(F)(F)F)c1cc[c]c(CO)c1 + [H] | 112.8
- acetamido: CC(=O)Nc1cccc(C(=O)CC(F)(F)F)c1 | CC(=O)Nc1[c]ccc(C(=O)CC(F)(F)F)c1 + [H] | 113.2
- methylthio: CSc1cccc(C(=O)CC(F)(F)F)c1 | CSc1[c]ccc(C(=O)CC(F)(F)F)c1 + [H] | 113.6
- methoxy: COc1cccc(C(=O)CC(F)(F)F)c1 | COc1[c]ccc(C(=O)CC(F)(F)F)c1 + [H] | 113.7
- formyl: O=Cc1cccc(C(=O)CC(F)(F)F)c1 | O=Cc1[c]ccc(C(=O)CC(F)(F)F)c1 + [H] | 113.7
- acetoxy: CC(=O)Oc1cccc(C(=O)CC(F)(F)F)c1 | CC(=O)Oc1[c]ccc(C(=O)CC(F)(F)F)c1 + [H] | 114.1
- carboxy: O=C(O)c1cccc(C(=O)CC(F)(F)F)c1 | O=C(O)c1[c]ccc(C(=O)CC(F)(F)F)c1 + [H] | 114.2
- ethynyl: C#Cc1cccc(C(=O)CC(F)(F)F)c1 | C#Cc1[c]ccc(C(=O)CC(F)(F)F)c1 + [H] | 114.3
- bromo: O=C(CC(F)(F)F)c1cccc(Br)c1 | O=C(CC(F)(F)F)c1cc[c]c(Br)c1 + [H] | 114.4
- trifluoromethyl: O=C(CC(F)(F)F)c1cccc(C(F)(F)F)c1 | O=C(CC(F)(F)F)c1cc[c]c(C(F)(F)F)c1 + [H] | 114.7
- chloro: O=C(CC(F)(F)F)c1cccc(Cl)c1 | O=C(CC(F)(F)F)c1cc[c]c(Cl)c1 + [H] | 114.8
- nitro: O=C(CC(F)(F)F)c1cccc([N+](=O)[O-])c1 | O=C(CC(F)(F)F)c1cc[c]c([N+](=O)[O-])c1 + [H] | 116.1